**Calculated electron affinities of radicals (isolated molecules, 298.15 K, ±0.5 kcal/mol)**

radical: anion, electron affinity (kcal/mol)
COCC([NH])CC#N: COCC([NH-])CC#N, 34.3
COCC(N)[CH]C#N: COCC(N)[CH-]C#N, 38.8
[NH]CCOC(=O)NCN: [NH-]CCOC(=O)NCN, 32.0
NCCOC(=O)[N]CN: NCCOC(=O)[N-]CN, 67.3
[NH]CNC(=O)OCCN: [NH-]CNC(=O)OCCN, 34.5
[O]NC1CCCSCC1: [O-]NC1CCCSCC1, 16.4
O=C([CH]F)NCC1CC1: O=C([CH-]F)NCC1CC1, 33.6
O=C(CF)[N]CC1CC1: O=C(CF)[N-]CC1CC1, 69.7
[O]C(=O)Cc1ccco1: O=C([O-])Cc1ccco1, 83.3
O=C(O)[CH]c1ccco1: O=C(O)[CH-]c1ccco1, 42.9
N#C[CH]C1CCCC1=O: N#C[CH-]C1CCCC1=O, 39.5
N#CC[C]1CCCC1=O: N#CC[C-]1CCCC1=O, 50.4
N#CCC1CC[CH]C1=O: N#CCC1CC[CH-]C1=O, 51.0
CC1CCC[C](C#N)O1: CC1CCC[C-](C#N)O1, 26.5